## Computed vibrations (isolated molecules, harmonic)

### OCO/C=C/CCl, C4H7ClO2

Harmonic vibrations (cm^-1): 62, 91, 134, 219, 287, 333, 364, 379, 535, 666, 716, 838, 896, 965, 982, 1064, 1102, 1120, 1186, 1232, 1286, 1297, 1337, 1378, 1404, 1452, 1495, 1531, 1708, 3067, 3093, 3130, 3154, 3195, 3215, 3842
Zero-point energy: 291.6 kJ/mol
Entropy at 298.15 K (vibrations below 60 cm^-1 counted as 60): 373.2 J/(mol K)
Rotational constants (GHz): 5.272, 0.833, 0.798

### C[Si](C)(C)[C@H](Br)CC[N+](=O)[O-], C6H14BrNO2Si

Harmonic vibrations (cm^-1): 12, 29, 35, 73, 108, 132, 146, 149, 158, 174, 180, 205, 215, 252, 300, 355, 364, 502, 550, 607, 626, 677, 683, 703, 707, 745, 767, 783, 860, 866, 869, 884, 914, 983, 1049, 1109, 1146, 1206, 1244, 1291, 1292, 1299, 1320, 1372, 1390, 1412, 1457, 1459, 1460, 1463, 1469, 1472, 1478, 1480, 1612, 3028, 3029, 3031, 3052, 3074, 3094, 3104, 3109, 3110, 3112, 3114, 3120, 3125, 3172
Zero-point energy: 522.6 kJ/mol
Entropy at 298.15 K (vibrations below 60 cm^-1 counted as 60): 525.6 J/(mol K)
Rotational constants (GHz): 0.833, 0.489, 0.368